Binding of pairs of molecules (calculated, isolated molecules, best geometry found, against the relaxed molecules far apart, from a machine-learned potential, ±0.4 kJ/mol)

pair: binding energy (kJ/mol), closest contact
hydrogen chloride (Cl) with formamide (NC=O): 32.8, H···O 1.76 Å
pyrrole (c1cc[nH]c1) with carbon dioxide (O=C=O): 13.8, N···O 3.24 Å
C=NC[C@@H]1CO1 with water (O): 31.7, O···H 1.90 Å
C#CCCN=O with fluoroform (FC(F)F): 11.6, N···H 2.56 Å
pyridine (c1ccncc1) with dimethyl sulfoxide (CS(C)=O): 21.5, N···H 2.61 Å
C/C=C/C(C)C with chlorobenzene (Clc1ccccc1): 14.0, H···H 2.76 Å
C=CC[P@@H]C=O with furan (c1ccoc1): 9.7, O···H 2.54 Å
acetic acid (CC(=O)O) with uracil (O=c1cc[nH]c(=O)[nH]1): 73.3, H···O 1.68 Å